Calculated positions (Å) and forces (eV/Å, ±0.009), distorted molecules. Atoms in the order of the SMILES, hydrogens last

# O=C(NO)NB(O)O

Energy above the relaxed shape: 0.165 eV

{"atoms": ["O", "C", "N", "O", "N", "B", "O", "O", "H", "H", "H", "H", "H"],
 "positions": [[-0.056, -1.878, 0.228], [0.502, -0.849, -0.157], [1.716, -0.881, -0.782], [2.066, 0.231, -1.574], [-0.081, 0.38, 0.032], [-1.321, 0.633, 0.721], [-1.733, 1.932, 0.796], [-2.007, -0.399, 1.264], [1.821, -1.703, -1.317], [2.848, 0.554, -1.159], [0.442, 1.149, -0.428], [-2.531, 2.058, 1.244], [-1.573, -1.234, 1.093]],
 "forces": [[1.009, 0.098, -0.363], [-2.484, 0.325, 0.813], [0.636, 0.52, 0.191], [-1.025, -0.278, -0.238], [1.863, 1.008, -1.15], [-0.294, -0.399, 0.278], [1.837, -0.377, -1.031], [-0.591, 0.858, 0.233], [0.211, -1.011, -0.534], [0.865, 0.351, 0.42], [-0.758, -0.771, 0.619], [-1.66, 0.111, 0.945], [0.388, -0.438, -0.183]]}

# C(=C/c1ccccc1)/c1ccccc1

Energy above the relaxed shape: 1.406 eV

{"atoms": ["C", "C", "C", "C", "C", "C", "C", "C", "C", "C", "C", "C", "C", "C", "H", "H", "H", "H", "H", "H", "H", "H", "H", "H", "H", "H"],
 "positions": [[1.345, -1.572, 0.159], [1.019, -1.403, -1.133], [0.06, -0.445, -1.71], [0.356, 0.167, -2.931], [-0.536, 1.06, -3.516], [-1.748, 1.338, -2.895], [-1.874, 0.675, -1.787], [-1.169, -0.17, -1.104], [0.912, -0.769, 1.316], [0.64, -1.406, 2.529], [0.238, -0.676, 3.642], [0.12, 0.706, 3.563], [0.414, 1.354, 2.366], [0.81, 0.624, 1.253], [2.017, -2.391, 0.391], [1.504, -2.056, -1.85], [1.296, -0.052, -3.42], [-0.287, 1.53, -4.457], [-2.448, 2.024, -3.352], [-3.014, 0.91, -1.214], [-1.423, -0.657, -0.174], [0.737, -2.481, 2.596], [0.024, -1.187, 4.571], [-0.189, 1.276, 4.428], [0.342, 2.43, 2.302], [1.045, 1.133, 0.329]],
 "forces": [[-0.012, -0.011, -0.036], [0.1, -0.009, -0.046], [0.784, -0.593, 0.244], [0.051, 0.012, -0.048], [0.449, 0.315, -0.879], [2.273, 1.529, -4.201], [-10.358, 2.148, 5.292], [3.958, -2.81, 0.98], [0.012, 0.004, -0.037], [-0.015, 0.01, 0.038], [0.012, -0.014, -0.01], [-0.006, 0.003, 0.01], [0.006, 0.002, -0.002], [-0.017, 0.015, 0.009], [-0.009, 0.005, 0.01], [0.018, -0.015, 0.009], [-0.017, -0.002, 0.011], [0.118, -0.032, -0.053], [-0.107, -0.176, 0.373], [3.043, -0.614, -1.528], [-0.29, 0.247, -0.125], [0.004, -0.011, -0.001], [-0.007, -0.001, 0.003], [0.006, -0.003, -0.012], [-0.001, 0.002, -0.001], [0.001, -0.002, -0.001]]}